Effects of one substituent (computed, isolated molecules, 298.15 K, ±0.02 eV)

**Bond dissociation enthalpy**

{"substituent": "bromo", "molecule": "O=C(NCBr)NCC(F)(F)F", "product": "O=C(N[CH]C(F)(F)F)NCBr + [H]", "bond_dissociation_enthalpy_ev": 4.132}
{"substituent": "methyl", "molecule": "CCNC(=O)NCC(F)(F)F", "product": "CCNC(=O)N[CH]C(F)(F)F + [H]", "bond_dissociation_enthalpy_ev": 4.094}
{"substituent": "methoxy", "molecule": "COCNC(=O)NCC(F)(F)F", "product": "COCNC(=O)N[CH]C(F)(F)F + [H]", "bond_dissociation_enthalpy_ev": 4.113}
{"substituent": "methylthio", "molecule": "CSCNC(=O)NCC(F)(F)F", "product": "CSCNC(=O)N[CH]C(F)(F)F + [H]", "bond_dissociation_enthalpy_ev": 4.114}
{"substituent": "hydroxy", "molecule": "O=C(NCO)NCC(F)(F)F", "product": "O=C(N[CH]C(F)(F)F)NCO + [H]", "bond_dissociation_enthalpy_ev": 4.121}
{"substituent": "chloro", "molecule": "O=C(NCCl)NCC(F)(F)F", "product": "O=C(N[CH]C(F)(F)F)NCCl + [H]", "bond_dissociation_enthalpy_ev": 4.152}
{"substituent": "cyano", "molecule": "N#CCNC(=O)NCC(F)(F)F", "product": "N#CCNC(=O)N[CH]C(F)(F)F + [H]", "bond_dissociation_enthalpy_ev": 4.142}
{"substituent": "acetoxy", "molecule": "CC(=O)OCNC(=O)NCC(F)(F)F", "product": "CC(=O)OCNC(=O)N[CH]C(F)(F)F + [H]", "bond_dissociation_enthalpy_ev": 4.112}
{"substituent": "methylsulfonyl", "molecule": "CS(=O)(=O)CNC(=O)NCC(F)(F)F", "product": "CS(=O)(=O)CNC(=O)N[CH]C(F)(F)F + [H]", "bond_dissociation_enthalpy_ev": 4.205}
{"substituent": "ethynyl", "molecule": "C#CCNC(=O)NCC(F)(F)F", "product": "C#CCNC(=O)N[CH]C(F)(F)F + [H]", "bond_dissociation_enthalpy_ev": 4.100}
{"substituent": "hydroxymethyl", "molecule": "O=C(NCCO)NCC(F)(F)F", "product": "O=C(N[CH]C(F)(F)F)NCCO + [H]", "bond_dissociation_enthalpy_ev": 4.116}
{"substituent": "cyclopropyl", "molecule": "O=C(NCC1CC1)NCC(F)(F)F", "product": "O=C(N[CH]C(F)(F)F)NCC1CC1 + [H]", "bond_dissociation_enthalpy_ev": 4.093}
{"substituent": "tert-butyl", "molecule": "CC(C)(C)CNC(=O)NCC(F)(F)F", "product": "CC(C)(C)CNC(=O)N[CH]C(F)(F)F + [H]", "bond_dissociation_enthalpy_ev": 4.092}
{"substituent": "aminomethyl", "molecule": "NCCNC(=O)NCC(F)(F)F", "product": "NCCNC(=O)N[CH]C(F)(F)F + [H]", "bond_dissociation_enthalpy_ev": 4.094}
{"substituent": "carboxy", "molecule": "O=C(O)CNC(=O)NCC(F)(F)F", "product": "O=C(O)CNC(=O)N[CH]C(F)(F)F + [H]", "bond_dissociation_enthalpy_ev": 4.137}
{"substituent": "ethyl", "molecule": "CCCNC(=O)NCC(F)(F)F", "product": "CCCNC(=O)N[CH]C(F)(F)F + [H]", "bond_dissociation_enthalpy_ev": 4.092}
{"substituent": "H", "molecule": "CNC(=O)NCC(F)(F)F", "product": "CNC(=O)N[CH]C(F)(F)F + [H]", "bond_dissociation_enthalpy_ev": 4.090}
{"substituent": "isopropyl", "molecule": "CC(C)CNC(=O)NCC(F)(F)F", "product": "CC(C)CNC(=O)N[CH]C(F)(F)F + [H]", "bond_dissociation_enthalpy_ev": 4.136}
{"substituent": "fluoro", "molecule": "O=C(NCF)NCC(F)(F)F", "product": "O=C(N[CH]C(F)(F)F)NCF + [H]", "bond_dissociation_enthalpy_ev": 4.131}
{"substituent": "dimethylamino", "molecule": "CN(C)CNC(=O)NCC(F)(F)F", "product": "CN(C)CNC(=O)N[CH]C(F)(F)F + [H]", "bond_dissociation_enthalpy_ev": 4.068}

**Imine formation with methylamine with CN**

{"substituent": "carboxy", "molecule": "CSCC(=O)CC(=O)O", "product": "CN=C(CSC)CC(=O)O + O", "reaction_enthalpy_ev": -0.095}
{"substituent": "methoxy", "molecule": "COCC(=O)CSC", "product": "CN=C(COC)CSC + O", "reaction_enthalpy_ev": -0.013}
{"substituent": "dimethylamino", "molecule": "CSCC(=O)CN(C)C", "product": "CN=C(CSC)CN(C)C + O", "reaction_enthalpy_ev": -0.022}
{"substituent": "dimethoxyphosphoryl", "molecule": "COP(=O)(CC(=O)CSC)OC", "product": "CN=C(CSC)CP(=O)(OC)OC + O", "reaction_enthalpy_ev": 0.038}
{"substituent": "aminomethyl", "molecule": "CSCC(=O)CCN", "product": "CN=C(CCN)CSC + O", "reaction_enthalpy_ev": 0.036}
{"substituent": "cyclopropyl", "molecule": "CSCC(=O)CC1CC1", "product": "CN=C(CSC)CC1CC1 + O", "reaction_enthalpy_ev": -0.006}
{"substituent": "ethynyl", "molecule": "C#CCC(=O)CSC", "product": "C#CCC(CSC)=NC + O", "reaction_enthalpy_ev": -0.047}
{"substituent": "tert-butyl", "molecule": "CSCC(=O)CC(C)(C)C", "product": "CN=C(CSC)CC(C)(C)C + O", "reaction_enthalpy_ev": 0.003}
{"substituent": "methylsulfonyl", "molecule": "CSCC(=O)CS(C)(=O)=O", "product": "CN=C(CSC)CS(C)(=O)=O + O", "reaction_enthalpy_ev": -0.083}
{"substituent": "fluoro", "molecule": "CSCC(=O)CF", "product": "CN=C(CF)CSC + O", "reaction_enthalpy_ev": -0.034}
{"substituent": "phenyl", "molecule": "CSCC(=O)Cc1ccccc1", "product": "CN=C(CSC)Cc1ccccc1 + O", "reaction_enthalpy_ev": -0.026}
{"substituent": "dimethylphosphino", "molecule": "CSCC(=O)CP(C)C", "product": "CN=C(CSC)CP(C)C + O", "reaction_enthalpy_ev": -0.014}
{"substituent": "bromo", "molecule": "CSCC(=O)CBr", "product": "CN=C(CBr)CSC + O", "reaction_enthalpy_ev": -0.090}
{"substituent": "carbamoyl", "molecule": "CSCC(=O)CC(N)=O", "product": "CN=C(CSC)CC(N)=O + O", "reaction_enthalpy_ev": -0.088}
{"substituent": "phosphono", "molecule": "CSCC(=O)CP(=O)(O)O", "product": "CN=C(CSC)CP(=O)(O)O + O", "reaction_enthalpy_ev": -0.115}
{"substituent": "H", "molecule": "CSCC(C)=O", "product": "CN=C(C)CSC + O", "reaction_enthalpy_ev": -0.039}
{"substituent": "phosphonooxy", "molecule": "CSCC(=O)COP(=O)(O)O", "product": "CN=C(COP(=O)(O)O)CSC + O", "reaction_enthalpy_ev": -0.063}
{"substituent": "mercapto", "molecule": "CSCC(=O)CS", "product": "CN=C(CS)CSC + O", "reaction_enthalpy_ev": -0.035}
{"substituent": "acetoxy", "molecule": "CSCC(=O)COC(C)=O", "product": "CN=C(COC(C)=O)CSC + O", "reaction_enthalpy_ev": -0.048}
{"substituent": "hydroxymethyl", "molecule": "CSCC(=O)CCO", "product": "CN=C(CCO)CSC + O", "reaction_enthalpy_ev": -0.002}

**Proton affinity**

{"substituent": "cyclopropyl", "molecule": "COC(=O)CSCC1CC1", "product": "COC(=O)C[SH+]CC1CC1", "proton_affinity_ev": 8.929}
{"substituent": "aminomethyl", "molecule": "COC(=O)CSCCN", "product": "COC(=O)C[SH+]CCN", "proton_affinity_ev": 9.103}
{"substituent": "trifluoromethyl", "molecule": "COC(=O)CSCC(F)(F)F", "product": "COC(=O)C[SH+]CC(F)(F)F", "proton_affinity_ev": 8.305}
{"substituent": "nitro", "molecule": "COC(=O)CSC[N+](=O)[O-]", "product": "COC(=O)C[SH+]C[N+](=O)[O-]", "proton_affinity_ev": 8.056}
{"substituent": "amino", "molecule": "COC(=O)CSCN", "product": "COC(=O)C[SH+]CN", "proton_affinity_ev": 8.850}
{"substituent": "methylsulfonyl", "molecule": "COC(=O)CSCS(C)(=O)=O", "product": "COC(=O)C[SH+]CS(C)(=O)=O", "proton_affinity_ev": 8.377}
{"substituent": "tert-butyl", "molecule": "COC(=O)CSCC(C)(C)C", "product": "COC(=O)C[SH+]CC(C)(C)C", "proton_affinity_ev": 8.963}
{"substituent": "ethyl", "molecule": "CCCSCC(=O)OC", "product": "CCC[SH+]CC(=O)OC", "proton_affinity_ev": 8.880}
{"substituent": "acetamido", "molecule": "COC(=O)CSCNC(C)=O", "product": "COC(=O)C[SH+]CNC(C)=O", "proton_affinity_ev": 8.899}
{"substituent": "vinyl", "molecule": "C=CCSCC(=O)OC", "product": "C=CC[SH+]CC(=O)OC", "proton_affinity_ev": 8.779}
{"substituent": "acetoxy", "molecule": "COC(=O)CSCOC(C)=O", "product": "COC(=O)C[SH+]COC(C)=O", "proton_affinity_ev": 8.475}
{"substituent": "formyl", "molecule": "COC(=O)CSCC=O", "product": "COC(=O)C[SH+]CC=O", "proton_affinity_ev": 8.586}
{"substituent": "carboxy", "molecule": "COC(=O)CSCC(=O)O", "product": "COC(=O)C[SH+]CC(=O)O", "proton_affinity_ev": 8.614}
{"substituent": "phenyl", "molecule": "COC(=O)CSCc1ccccc1", "product": "COC(=O)C[SH+]Cc1ccccc1", "proton_affinity_ev": 8.896}
{"substituent": "acetyl", "molecule": "COC(=O)CSCC(C)=O", "product": "COC(=O)C[SH+]CC(C)=O", "proton_affinity_ev": 8.773}
{"substituent": "methyl", "molecule": "CCSCC(=O)OC", "product": "CC[SH+]CC(=O)OC", "proton_affinity_ev": 8.828}
{"substituent": "mercapto", "molecule": "COC(=O)CSCS", "product": "COC(=O)C[SH+]CS", "proton_affinity_ev": 8.580}
{"substituent": "ethynyl", "molecule": "C#CCSCC(=O)OC", "product": "C#CC[SH+]CC(=O)OC", "proton_affinity_ev": 8.644}
{"substituent": "fluoro", "molecule": "COC(=O)CSCF", "product": "COC(=O)C[SH+]CF", "proton_affinity_ev": 8.325}
{"substituent": "methylthio", "molecule": "COC(=O)CSCSC", "product": "COC(=O)C[SH+]CSC", "proton_affinity_ev": 8.765}